Calculated reaction enthalpies from bond strengths (gas phase, 298.15 K, bond dissociation enthalpies in kcal/mol, from a machine-learned potential, ±0.5 kcal/mol)

SC1CCC(Cc2ccccc2)CC1 + hydrogen peroxide, OO → OCC1CCC(S)CC1 + phenol, Oc1ccccc1; broken C-C in SC1CCC(Cc2ccccc2)CC1 103.7, O-O in hydrogen peroxide, OO 50.1; formed C-O in OCC1CCC(S)CC1 94.5, C-O in phenol, Oc1ccccc1 111.3; ΔH 153.8 - 205.8 = -52.0 kcal/mol

C#CC1CCC(C(=O)OC)C1 + hydrogen, [H][H] → methane, C + C#CC1CCC(C(=O)O)C1; broken C-O in C#CC1CCC(C(=O)OC)C1 87.6, H-H in hydrogen, [H][H] 104.1; formed C-H in methane, C 104.7, O-H in C#CC1CCC(C(=O)O)C1 109.5; ΔH 191.7 - 214.2 = -22.5 kcal/mol

C#CC1CCC(C(C)(C)C)C1 + methane, C → CC1CCC(C(C)(C)C)C1 + acetylene, C#C; broken C-C in C#CC1CCC(C(C)(C)C)C1 122.2, C-H in methane, C 104.7; formed C-C in CC1CCC(C(C)(C)C)C1 86.6, C-H in acetylene, C#C 133.2; ΔH 226.9 - 219.8 = 7.1 kcal/mol

C#CC1CCC(C(F)(F)F)C1 + water, O → OC(F)(F)F + ethynylcyclopentane, C#CC1CCCC1; broken C-C in C#CC1CCC(C(F)(F)F)C1 98.7, O-H in water, O 118.6; formed C-O in OC(F)(F)F 114.6, C-H in ethynylcyclopentane, C#CC1CCCC1 96.2; ΔH 217.3 - 210.8 = 6.5 kcal/mol